**Bonds broken and formed (computed, gas phase, 298.15 K, bond dissociation enthalpies in kJ/mol, from a machine-learned potential, ±1.9 kJ/mol)**

C#CC1CCCC1Cl + Cl (hydrogen chloride) → C#CC1CCCC1(Cl)Cl + [H][H] (hydrogen)
Broken: C-H in C#CC1CCCC1Cl 403, Cl-H in Cl (hydrogen chloride) 431
Formed: C-Cl in C#CC1CCCC1(Cl)Cl 328, H-H in [H][H] (hydrogen) 435
ΔH = 834 - 763 = 71 kJ/mol

COC1COOO1 + Br (hydrogen bromide) → CBr (bromomethane) + OC1COOO1
Broken: C-O in COC1COOO1 351, Br-H in Br (hydrogen bromide) 365
Formed: C-Br in CBr (bromomethane) 294, O-H in OC1COOO1 449
ΔH = 716 - 743 = -27 kJ/mol

NCOC(=O)C(O)S + [H][H] (hydrogen) → N (ammonia) + COC(=O)C(O)S
Broken: N-C in NCOC(=O)C(O)S 384, H-H in [H][H] (hydrogen) 435
Formed: N-H in N (ammonia) 449, C-H in COC(=O)C(O)S 419
ΔH = 819 - 868 = -49 kJ/mol

CC(C)c1cn[nH]n1 + CCl (chloromethane) → Cc1cn[nH]n1 + CC(C)Cl
Broken: C-C in CC(C)c1cn[nH]n1 457, C-Cl in CCl (chloromethane) 350
Formed: C-C in Cc1cn[nH]n1 467, C-Cl in CC(C)Cl 357
ΔH = 807 - 824 = -17 kJ/mol

CSC=O + N (ammonia) → NC=O (formamide) + CS (methanethiol)
Broken: C-S in CSC=O 313, N-H in N (ammonia) 449
Formed: C-N in NC=O (formamide) 416, S-H in CS (methanethiol) 360
ΔH = 762 - 776 = -14 kJ/mol

Nc1cnc(Cl)nc1 + [H][H] (hydrogen) → Clc1ncccn1 + N (ammonia)
Broken: C-N in Nc1cnc(Cl)nc1 443, H-H in [H][H] (hydrogen) 435
Formed: C-H in Clc1ncccn1 483, N-H in N (ammonia) 449
ΔH = 878 - 932 = -54 kJ/mol